# Isomers (computed, isolated molecules, 298.15 K)

## C12H21NO2S (±0.03 eV)

isomer: relative enthalpy (eV)
CC(C)(C)[C@@]12CO[C@@H](C(N)=O)C[C@@H]1CCS2: 0.000
CO[C@@H]1[C@@H]2CCC[C@@H](NC(C)=O)[C@H]2C[C@H]1S: 0.250
O=C(O[C@@H]1CCCNC1)[C@H]1CCCSCC1: 0.444
CC(C)(C)[C@@H]1CC[C@@H](S(C)(=O)=O)C[C@@H]1C#N: 0.537
O=S(=O)(NC1CCCCC1)[C@@]12CCC[C@@H]1C2: 1.084
CC(C)CSC[C@@](C)(CO)n1ccc(O)c1: 1.135
CS[C@@H]1NC[C@@]2(O[C@H]3CCCO3)CCC[C@@H]12: 1.153
CC(=O)[C@@H]1CO[C@@H](S)CC[C@H]2CCNC[C@@H]21: 1.255

## C9H9ClO2 (±0.02 eV)

CC(=O)Oc1c(C)cccc1Cl: 0.000
O=C(CO)Cc1ccc(Cl)cc1: 0.549
O=C[C@@H](O)Cc1ccc(Cl)cc1: 0.680
C=C(Cl)CO/C=C\c1ccco1: 2.503

## C13H22N8O2S (±0.015 eV)

CC(=O)[C@@H]1CNCS[C@@H]1/N=N/[C@@H]1CCNC[C@@]1(N)Nc1ncno1: 0.000
CC(=O)[C@@H]1CNCS[C@@H]1/N=N/[C@@H]1CCNC[C@]1(N)Nc1ncno1: 0.044

## C12H16O2S (±0.03 eV)

CS[C@@H](CCc1ccccc1)OC(C)=O: 0.000
CSCC(=O)C[C@@H](O)Cc1ccccc1: 0.402
CC(C)(C)COC(=O)/C=C/c1cccs1: 0.412